Enthalpies of isomers (computed, gas phase, 298.15 K)

C8H13O4P (±1 kJ/mol)

{"isomer": "CC(=O)O[C@@H]1COC(=O)[C@@H]1P(C)C", "enthalpy_above_the_lowest_of_these_kj_per_mol": 4}
{"isomer": "CC(=O)O[C@@H]1COC(=O)[C@H]1P(C)C", "enthalpy_above_the_lowest_of_these_kj_per_mol": 0}

C10H14O3 (±2 kJ/mol)

{"isomer": "COCC(O)(O)c1ccc(C)cc1", "enthalpy_above_the_lowest_of_these_kj_per_mol": 44}
{"isomer": "COc1ccc([C@@H](O)[C@@H](C)O)cc1", "enthalpy_above_the_lowest_of_these_kj_per_mol": 64}
{"isomer": "CC(=O)C[C@@H]1CC[C@H](C(C)=O)C1=O", "enthalpy_above_the_lowest_of_these_kj_per_mol": 0}
{"isomer": "O=C(O)C[C@H]1C=C[C@@H](CCO)C=C1", "enthalpy_above_the_lowest_of_these_kj_per_mol": 57}
{"isomer": "C=C[C@@H](OC(=O)C[C@H]1CO1)C1CC1", "enthalpy_above_the_lowest_of_these_kj_per_mol": 263}

C8H7N3O4 (±3 kJ/mol)

{"isomer": "O=CNC(=O)Nc1ccc([N+](=O)[O-])cc1", "enthalpy_above_the_lowest_of_these_kj_per_mol": 0}
{"isomer": "O=C(Cc1ccncc1)O/N=C/[N+](=O)[O-]", "enthalpy_above_the_lowest_of_these_kj_per_mol": 313}
{"isomer": "COC#Cc1cc([N+](=O)[O-])c(O)c(N)n1", "enthalpy_above_the_lowest_of_these_kj_per_mol": 324}
{"isomer": "C=Cc1nc(N)c(O)c(C=O)c1[N+](=O)[O-]", "enthalpy_above_the_lowest_of_these_kj_per_mol": 152}
{"isomer": "O=C(C[N+](=O)[O-])O/N=C/c1ccncc1", "enthalpy_above_the_lowest_of_these_kj_per_mol": 282}
{"isomer": "O=[N+]([O-])C/N=C/c1ccc([N+](=O)[O-])cc1", "enthalpy_above_the_lowest_of_these_kj_per_mol": 418}
{"isomer": "O=[N+]([O-])c1ccc([C@@H]2CN2[N+](=O)[O-])cc1", "enthalpy_above_the_lowest_of_these_kj_per_mol": 527}
{"isomer": "O=[N+]([O-])c1ccc([C@@H]2N[C@H]2[N+](=O)[O-])cc1", "enthalpy_above_the_lowest_of_these_kj_per_mol": 456}

C7H7FO2 (±0.8 kJ/mol)

{"isomer": "O[C@@H](/C=C\\F)c1ccco1", "enthalpy_above_the_lowest_of_these_kj_per_mol": 2}
{"isomer": "O[C@@H](/C=C/F)c1ccco1", "enthalpy_above_the_lowest_of_these_kj_per_mol": 0}

C6H13NO4S (±2 kJ/mol)

{"isomer": "CO[C@@H]1CN(S(C)(=O)=O)CCO1", "enthalpy_above_the_lowest_of_these_kj_per_mol": 24}
{"isomer": "CS(=O)(=O)N1CCO[C@@H](CO)C1", "enthalpy_above_the_lowest_of_these_kj_per_mol": 0}
{"isomer": "CON1CCO[C@@H](S(C)(=O)=O)C1", "enthalpy_above_the_lowest_of_these_kj_per_mol": 191}

C13H17N3O3 (±1.2 kJ/mol)

{"isomer": "COC(=O)NCc1ccn(/C=C\\[C@@H]2CC[C@@H]2C=O)n1", "enthalpy_above_the_lowest_of_these_kj_per_mol": 1}
{"isomer": "COC(=O)NCc1ccn(/C=C\\[C@@H]2CC[C@H]2C=O)n1", "enthalpy_above_the_lowest_of_these_kj_per_mol": 0}
{"isomer": "COC(=O)NCc1ccn(/C=C/[C@@H]2CC[C@H]2C=O)n1", "enthalpy_above_the_lowest_of_these_kj_per_mol": 1}
{"isomer": "COC(=O)NCc1ccn(/C=C/[C@@H]2CC[C@@H]2C=O)n1", "enthalpy_above_the_lowest_of_these_kj_per_mol": 6}

C9H19NO (±0.9 kJ/mol)

{"isomer": "CO[C@@H]1CCC[C@H](CN)CC1", "enthalpy_above_the_lowest_of_these_kj_per_mol": 0}
{"isomer": "CO[C@@H]1CCC[C@@H](CN)CC1", "enthalpy_above_the_lowest_of_these_kj_per_mol": 1}

C16H28S (±1.1 kJ/mol)

{"isomer": "C1CC[C@@H]2CC[C@@H](SCC3CCCC3)[C@H]2CC1", "enthalpy_above_the_lowest_of_these_kj_per_mol": 10}
{"isomer": "C1CC[C@@H]2CC[C@H](SCC3CCCC3)[C@@H]2CC1", "enthalpy_above_the_lowest_of_these_kj_per_mol": 5}
{"isomer": "C1CC[C@@H]2CC[C@@H](SCC3CCCC3)[C@@H]2CC1", "enthalpy_above_the_lowest_of_these_kj_per_mol": 0}
{"isomer": "C1CC[C@@H]2CC[C@H](SCC3CCCC3)[C@H]2CC1", "enthalpy_above_the_lowest_of_these_kj_per_mol": 1}